**Heats of reaction (calculated, gas phase, 298.15 K, ±3 kJ/mol)**

reaction	reaction enthalpy (kJ/mol)
C#C + Cc1c[nH]c(C=O)n1 -> C#Cc1c[nH]c(C=O)n1 + C	-22.3
C#Cc1c[nH]c(CO)n1 -> C#Cc1c[nH]c(C=O)n1 + [H][H]	61.4
C#Cc1nc(C=O)[nH]c1Cl + Cl -> C#Cc1c[nH]c(C=O)n1 + ClCl	106.1
C#Cc1c[nH]c(C(=O)O)n1 + O -> C#Cc1c[nH]c(C=O)n1 + OO	362.5
C#Cc1c[nH]c(C)n1 + C=O -> C#Cc1c[nH]c(C=O)n1 + C	-49.3
C#Cc1c[nH]c(C(O)OC)n1 -> C#Cc1c[nH]c(C=O)n1 + CO	37.9
C#Cc1c[nH]c(C=NO)n1 + O -> C#Cc1c[nH]c(C=O)n1 + NO	58.8
C#Cc1c[nH]c(C(O)O)n1 -> C#Cc1c[nH]c(C=O)n1 + O	16.4
O=C(CCl)OCC=C[N+](=O)[O-] + Cl -> CC(=O)OCC=C[N+](=O)[O-] + ClCl	92.6
CC(=O)OCC(Br)C(Br)[N+](=O)[O-] -> CC(=O)OCC=C[N+](=O)[O-] + BrBr	94.7
CC + O=COCC=C[N+](=O)[O-] -> CC(=O)OCC=C[N+](=O)[O-] + C	-43.5
CC=C[N+](=O)[O-] + COC(C)=O -> CC(=O)OCC=C[N+](=O)[O-] + C	-10.5
CC(=O)OC(Cl)C=C[N+](=O)[O-] + Cl -> CC(=O)OCC=C[N+](=O)[O-] + ClCl	116.3
CC(=O)OCC1CC=CCC1[N+](=O)[O-] -> CC(=O)OCC=C[N+](=O)[O-] + C=CC=C	185.9
CC(=O)OCCC(Cl)[N+](=O)[O-] -> CC(=O)OCC=C[N+](=O)[O-] + Cl	53.0
CC(=O)OCC=CN + 2 O -> CC(=O)OCC=C[N+](=O)[O-] + 3 [H][H]	473.5
O=c1cc(Oc2cccc([N+](=O)[O-])c2)[nH]c(=O)[nH]1 + O -> O=c1cc(Oc2ccccc2)[nH]c(=O)[nH]1 + O[N+](=O)[O-]	116.6
O=c1cc(Oc2ccccc2[N+](=O)[O-])[nH]c(=O)[nH]1 + O -> O=c1cc(Oc2ccccc2)[nH]c(=O)[nH]1 + O[N+](=O)[O-]	99.8
O=c1[nH]c(Oc2ccccc2)c(Cl)c(=O)[nH]1 + Cl -> O=c1cc(Oc2ccccc2)[nH]c(=O)[nH]1 + ClCl	85.7
O=c1cc(Oc2cccc(Cl)c2)[nH]c(=O)[nH]1 + Cl -> O=c1cc(Oc2ccccc2)[nH]c(=O)[nH]1 + ClCl	117.8